**Calculated reaction enthalpies from bond strengths (gas phase, 298.15 K, bond dissociation enthalpies in kJ/mol, ±2 kJ/mol)**

C=CC1CCCC(CO)N1 + Cl (hydrogen chloride) -> OCCl + C=CC1CCCCN1: ΔH 40 kJ/mol
  broken: C-C in C=CC1CCCC(CO)N1 342, Cl-H in Cl (hydrogen chloride) 431
  formed: C-Cl in OCCl 348, C-H in C=CC1CCCCN1 385

OCC=NCBr + OO (hydrogen peroxide) -> OCC=NO + OCBr: ΔH -129 kJ/mol
  broken: N-C in OCC=NCBr 320, O-O in OO (hydrogen peroxide) 210
  formed: N-O in OCC=NO 262, C-O in OCBr 397